Computed proton affinity by substituent (gas phase, 298.15 K, ±3 kJ/mol)

substituent  molecule                      product                           proton affinity (kJ/mol)
mercapto     O=C(NCS)c1cccc(Cc2ccccc2)c1   [OH+]=C(NCS)c1cccc(Cc2ccccc2)c1   908
bromo        O=C(NCBr)c1cccc(Cc2ccccc2)c1  [OH+]=C(NCBr)c1cccc(Cc2ccccc2)c1  895
amino        NCNC(=O)c1cccc(Cc2ccccc2)c1   NCNC(=[OH+])c1cccc(Cc2ccccc2)c1   951
chloro       O=C(NCCl)c1cccc(Cc2ccccc2)c1  [OH+]=C(NCCl)c1cccc(Cc2ccccc2)c1  896
methyl       CCNC(=O)c1cccc(Cc2ccccc2)c1   CCNC(=[OH+])c1cccc(Cc2ccccc2)c1   931
H            CNC(=O)c1cccc(Cc2ccccc2)c1    CNC(=[OH+])c1cccc(Cc2ccccc2)c1    926
hydroxy      O=C(NCO)c1cccc(Cc2ccccc2)c1   OCNC(=[OH+])c1cccc(Cc2ccccc2)c1   910
fluoro       O=C(NCF)c1cccc(Cc2ccccc2)c1   [OH+]=C(NCF)c1cccc(Cc2ccccc2)c1   892